Computed enthalpies of isomers (gas phase, 298.15 K, from a machine-learned potential, ±3 kJ/mol):

C11H12N2O3S

isomer: enthalpy above the lowest of these (kJ/mol)
- CC(=O)Nc1cc2cccc(S(C)(=O)=O)c2[nH]1: 0
- C#Cc1cccc(S(=O)(=O)NCNC(C)=O)c1: 189
- C#CCNS(=O)(=O)c1cccc(NC(C)=O)c1: 221

C11H18N5O2PS

- CP(C)O[C@H](c1cnsc1)[C@H](CO)c1cn(CN)nn1: 0
- CP(C)c1cnnc([C@H](O)[C@H]2NCC[C@H](/C=N/O)S2)n1: 192